Calculated electron affinities of radicals (isolated molecules, 298.15 K, machine-learned potential, ±3 kJ/mol)

radical: anion | electron affinity (kJ/mol)
NC(=O)[C]1CCC(c2ccc([N+](=O)[O-])cc2)C1: NC(=O)[C-]1CCC(c2ccc([N+](=O)[O-])cc2)C1 | 169
[NH]C(=O)C1CCC(c2ccc([N+](=O)[O-])cc2)C1: [NH-]C(=O)C1CCC(c2ccc([N+](=O)[O-])cc2)C1 | 328